Calculated electron affinities of radicals (gas phase, 298.15 K, from a machine-learned potential, ±0.7 kcal/mol)

radical                                      anion                                         electron affinity (kcal/mol)
O=C([N]C1CC1OC1CNCOC1)c1nccc2ccncc12         O=C([N-]C1CC1OC1CNCOC1)c1nccc2ccncc12         73.1
O=C(NC1CC1OC1C[N]COC1)c1nccc2ccncc12         O=C(NC1CC1OC1C[N-]COC1)c1nccc2ccncc12         37.2
O=C([N]C1CCC2CCOC2S1)C1CCCCC1                O=C([N-]C1CCC2CCOC2S1)C1CCCCC1                69.5
O=C(NC1CCC2CCOC2S1)[C]1CCCCC1                O=C(NC1CCC2CCOC2S1)[C-]1CCCCC1                30.8
O=C([N]C1CCCC(OC(F)(F)F)CC1)c1cc(B(O)O)cnn1  O=C([N-]C1CCCC(OC(F)(F)F)CC1)c1cc(B(O)O)cnn1  78.0
[O]B(O)c1cnnc(C(=O)NC2CCCC(OC(F)(F)F)CC2)c1  O=C(NC1CCCC(OC(F)(F)F)CC1)c1cc(B([O-])O)cnn1  92.0
O=C([N]C1CCCC1)c1ccccc1                      O=C([N-]C1CCCC1)c1ccccc1                      67.6
O=C([N]C1CCCC1)c1ccnnc1                      O=C([N-]C1CCCC1)c1ccnnc1                      79.6
O=C([N]C1CCCCC1)OC(c1cnno1)c1ncno1           O=C([N-]C1CCCCC1)OC(c1cnno1)c1ncno1           83.1
O=C([N]C1CCCCC1)c1ccc2ccccc2c1               O=C([N-]C1CCCCC1)c1ccc2ccccc2c1               69.9
O=C([N]C1CCCCC1)c1cccnc1                     O=C([N-]C1CCCCC1)c1cccnc1                     72.3
O=C([N]C1CCCCC1)c1ncccn1                     O=C([N-]C1CCCCC1)c1ncccn1                     67.3